## Bond dissociation enthalpy by substituent (calculated, gas phase, 298.15 K, from a machine-learned potential, ±0.5 kcal/mol)

substituent: molecule, product, bond dissociation enthalpy (kcal/mol)
- isopropyl: CC(C)c1ccc(CO)cn1, CC(C)c1c[c]c(CO)cn1 + [H], 112.4
- phenyl: OCc1ccc(-c2ccccc2)nc1, OCc1[c]cc(-c2ccccc2)nc1 + [H], 112.6
- bromo: OCc1ccc(Br)nc1, OCc1[c]cc(Br)nc1 + [H], 113.0
- ethynyl: C#Cc1ccc(CO)cn1, C#Cc1c[c]c(CO)cn1 + [H], 113.0
- hydroxy: OCc1ccc(O)nc1, OCc1[c]cc(O)nc1 + [H], 113.2